Bonds broken and formed (calculated, isolated molecules, 298.15 K, bond dissociation enthalpies in kJ/mol, from a machine-learned potential, ±1.9 kJ/mol)

C=C(C)CCN + OO -> CC(=CO)CCN + O: ΔH -287.8 kJ/mol
  broken: C-H in C=C(C)CCN 468.2, O-O in OO 209.5
  formed: C-O in CC(=CO)CCN 469.1, H-O in O 496.4